# Bond dissociation enthalpies, calculated (isolated molecules, 298.15 K, ±0.03 eV)

## CC(CC(=O)O)OC(=O)CS(C)(=O)=O

| bond | radicals formed | bond dissociation enthalpy (eV) |
| --- | --- | --- |
| O-H | CC(CC([O])=O)OC(=O)CS(C)(=O)=O + [H] (hydrogen atom) | 4.792 |
| C-O | CC(C[C]=O)OC(=O)CS(C)(=O)=O + [OH] (hydroxyl radical) | 4.773 |
| C-H | [CH2]S(=O)(=O)CC(=O)OC(C)CC(=O)O + [H] (hydrogen atom) | 4.515 |
| C-O | CC([O])CC(=O)O + CS(=O)(=O)C[C]=O | 4.504 |
| C-H | [CH2]C(CC(=O)O)OC(=O)CS(C)(=O)=O + [H] (hydrogen atom) | 4.477 |
| C-H | C[C](CC(=O)O)OC(=O)CS(C)(=O)=O + [H] (hydrogen atom) | 4.374 |
| C-H | CC(CC(=O)O)OC(=O)[CH]S(C)(=O)=O + [H] (hydrogen atom) | 4.351 |
| C-H | CC([CH]C(=O)O)OC(=O)CS(C)(=O)=O + [H] (hydrogen atom) | 4.232 |
| C-C | CC(CC(=O)O)O[C]=O + [CH2]S(C)(=O)=O | 4.107 |
| C-O | C[CH]CC(=O)O + CS(=O)(=O)CC([O])=O | 4.087 |
| C-C | [CH2]C(C)OC(=O)CS(C)(=O)=O + O=[C]O | 4.085 |
| C-C | [CH3] (methyl radical) + CS(=O)(=O)CC(=O)O[CH]CC(=O)O | 3.986 |
| C-C | C[CH]OC(=O)CS(C)(=O)=O + [CH2]C(=O)O | 3.738 |
| C-S | CC(CC(=O)O)OC(=O)C[S](=O)=O + [CH3] (methyl radical) | 3.217 |
| C-S | [CH2]C(=O)OC(C)CC(=O)O + C[S](=O)=O | 2.891 |

## CC(C)c1cccc(NC(=O)C[N+](=O)[O-])c1

| bond | radicals formed | bond dissociation enthalpy (eV) |
| --- | --- | --- |
| C-H | CC(C)c1cc[c]c(NC(=O)C[N+](=O)[O-])c1 + [H] (hydrogen atom) | 4.934 |
| C-N | CC(C)c1c[c]ccc1 + [NH]C(=O)C[N+](=O)[O-] | 4.915 |
| C-H | CC(C)c1[c]ccc(NC(=O)C[N+](=O)[O-])c1 + [H] (hydrogen atom) | 4.903 |
| C-H | CC(C)c1c[c]cc(NC(=O)C[N+](=O)[O-])c1 + [H] (hydrogen atom) | 4.895 |
| C-H | CC(C)c1[c]c(NC(=O)C[N+](=O)[O-])ccc1 + [H] (hydrogen atom) | 4.883 |
| C-H | [CH2]C(C)c1cccc(NC(=O)C[N+](=O)[O-])c1 + [H] (hydrogen atom) | 4.417 |
| C-C | C[CH]C (isopropyl radical) + O=C(C[N+](=O)[O-])Nc1c[c]ccc1 | 4.396 |
| N-H | CC(C)c1cccc([N]C(=O)C[N+](=O)[O-])c1 + [H] (hydrogen atom) | 4.231 |
| C-H | CC(C)c1cccc(NC(=O)[CH][N+](=O)[O-])c1 + [H] (hydrogen atom) | 4.126 |
| C-H | C[C](C)c1cccc(NC(=O)C[N+](=O)[O-])c1 + [H] (hydrogen atom) | 3.785 |
| C-N | CC(C)c1cccc([NH])c1 + O=[C]C[N+](=O)[O-] | 3.771 |
| C-C | CC(C)c1cccc(N[C]=O)c1 + [CH2][N+](=O)[O-] | 3.685 |
| C-C | [CH3] (methyl radical) + C[CH]c1cccc(NC(=O)C[N+](=O)[O-])c1 | 3.338 |
| C-N | [CH2]C(=O)Nc1cccc(C(C)C)c1 + O=[N+][O-] | 2.385 |

## C=Cc1cc(C2CC2)cc(SC)n1

| bond | radicals formed | bond dissociation enthalpy (eV) |
| --- | --- | --- |
| C-H | C=Cc1cc(C2CC2)[c]c(SC)n1 + [H] (hydrogen atom) | 4.924 |
| C-C | C=Cc1c[c]cc(SC)n1 + [CH]1CC1 | 4.916 |
| C-H | C=Cc1[c]c(C2CC2)cc(SC)n1 + [H] (hydrogen atom) | 4.912 |
| C-C | [CH]=C (vinyl radical) + CSc1cc(C2CC2)c[c]n1 | 4.912 |
| C-H | [CH]=Cc1cc(C2CC2)cc(SC)n1 + [H] (hydrogen atom) | 4.874 |
| C-H | C=Cc1cc(C2[CH]C2)cc(SC)n1 + [H] (hydrogen atom) | 4.734 |
| C-H | C=[C]c1cc(C2CC2)cc(SC)n1 + [H] (hydrogen atom) | 4.601 |
| C-H | C=Cc1cc([C]2CC2)cc(SC)n1 + [H] (hydrogen atom) | 4.295 |
| C-H | [CH2]Sc1cc(C2CC2)cc(C=C)n1 + [H] (hydrogen atom) | 4.101 |
| C-S | C=Cc1cc(C2CC2)c[c]n1 + C[S] | 3.660 |
| C-S | C=Cc1cc(C2CC2)cc([S])n1 + [CH3] (methyl radical) | 3.202 |